Binding of pairs of molecules, calculated (isolated molecules, best geometry found, against the relaxed molecules far apart, ±0.004 eV)

pair,energy gained on contact (eV)
CCCCF with FC(F)F,0.169
F/C=C/P with CO,0.170
N=CF with Cl,0.311
[SH-] with CN,0.410